Reaction energies (computed, gas phase, 298.15 K, from a machine-learned potential, ±0.6 kcal/mol):

| reaction | reaction enthalpy (kcal/mol) |
| --- | --- |
| CC(S)CCC(=O)O + ClCl (chlorine) = O=C(O)CCC(S)CCl + Cl (hydrogen chloride) | -28.6 |
| CC(S)CCC(F)(F)F + C (methane) = CC (ethane) + FC(F)(F)CCCS | 4.9 |
| CC(S)CCC(N)=O + C (methane) = CC(C)S + CCC(N)=O | 4.1 |